Computed heats of reaction (gas phase, 298.15 K, machine-learned potential, ±0.9 kcal/mol):

reaction: reaction enthalpy (kcal/mol)
CON1CCC(Cc2ccccc2)CC1=O + O[N+](=O)[O-] -> CON1CCC(Cc2cccc([N+](=O)[O-])c2)CC1=O + O: -30.5
CON1CCC(Cc2ccccc2)CC1=O + ClCl -> CON1CCC(Cc2ccccc2)C(Cl)C1=O + Cl: -27.6
CON1CCC(Cc2ccccc2)CC1=O + ClCl -> CON1CCC(Cc2cccc(Cl)c2)CC1=O + Cl: -29.5
CON1CCC(Cc2ccccc2)CC1=O + ClCl -> CON1CCC(Cc2ccccc2Cl)CC1=O + Cl: -30.0
CON1CCC(Cc2ccccc2)CC1=O + C -> CON1CCC(C)CC1=O + Cc1ccccc1: 3.3
CON1CCC(Cc2ccccc2)CC1=O + O[N+](=O)[O-] -> CON1CCC(Cc2ccc([N+](=O)[O-])cc2)CC1=O + O: -30.3
CON1CCC(Cc2ccccc2)CC1=O + ClCl -> CON1CC(Cl)C(Cc2ccccc2)CC1=O + Cl: -30.6